Bonds broken and formed (computed, isolated molecules, 298.15 K, bond dissociation enthalpies in kcal/mol, from a machine-learned potential, ±0.5 kcal/mol)

C#Cc1ncccc1C1CC1 + ammonia, N -> Nc1ncccc1C1CC1 + acetylene, C#C; broken C-C in C#Cc1ncccc1C1CC1 131.4, N-H in ammonia, N 107.2; formed C-N in Nc1ncccc1C1CC1 104.4, C-H in acetylene, C#C 133.2; ΔH 238.6 - 237.6 = 1.0 kcal/mol